## Enthalpies of homolysis, computed (isolated molecules, 298.15 K, machine-learned potential, ±0.4 kcal/mol)

### ClC1CCC(Br)C1

{"bond": "C-Cl", "radicals_formed": "[Cl] + BrC1C[CH]CC1", "enthalpy_of_homolysis_kcal_per_mol": 82.0}
{"bond": "C-Br", "radicals_formed": "ClC1C[CH]CC1 + [Br]", "enthalpy_of_homolysis_kcal_per_mol": 68.0}
{"bond": "C-H", "radicals_formed": "Cl[C]1CCC(Br)C1 + [H]", "enthalpy_of_homolysis_kcal_per_mol": 94.6}
{"bond": "C-H", "radicals_formed": "ClC1[CH]CC(Br)C1 + [H]", "enthalpy_of_homolysis_kcal_per_mol": 96.0}
{"bond": "C-H", "radicals_formed": "ClC1C[CH]C(Br)C1 + [H]", "enthalpy_of_homolysis_kcal_per_mol": 94.1}
{"bond": "C-H", "radicals_formed": "ClC1CC[C](Br)C1 + [H]", "enthalpy_of_homolysis_kcal_per_mol": 95.5}
{"bond": "C-H", "radicals_formed": "ClC1[CH]C(Br)CC1 + [H]", "enthalpy_of_homolysis_kcal_per_mol": 95.8}

### ClC1CCC(Cl)C1

{"bond": "C-Cl", "radicals_formed": "[Cl] + ClC1C[CH]CC1", "enthalpy_of_homolysis_kcal_per_mol": 81.9}
{"bond": "C-H", "radicals_formed": "Cl[C]1CCC(Cl)C1 + [H]", "enthalpy_of_homolysis_kcal_per_mol": 94.6}
{"bond": "C-H", "radicals_formed": "ClC1[CH]CC(Cl)C1 + [H]", "enthalpy_of_homolysis_kcal_per_mol": 95.9}
{"bond": "C-H", "radicals_formed": "ClC1[CH]C(Cl)CC1 + [H]", "enthalpy_of_homolysis_kcal_per_mol": 96.6}

### FC1CCC(F)C1

{"bond": "C-F", "radicals_formed": "[F] + FC1C[CH]CC1", "enthalpy_of_homolysis_kcal_per_mol": 113.0}
{"bond": "C-H", "radicals_formed": "F[C]1CCC(F)C1 + [H]", "enthalpy_of_homolysis_kcal_per_mol": 99.3}
{"bond": "C-H", "radicals_formed": "FC1[CH]CC(F)C1 + [H]", "enthalpy_of_homolysis_kcal_per_mol": 99.3}
{"bond": "C-H", "radicals_formed": "FC1[CH]C(F)CC1 + [H]", "enthalpy_of_homolysis_kcal_per_mol": 100.0}

### FC1CCC(S)C1

{"bond": "C-F", "radicals_formed": "[F] + SC1C[CH]CC1", "enthalpy_of_homolysis_kcal_per_mol": 112.5}
{"bond": "C-S", "radicals_formed": "FC1C[CH]CC1 + [SH]", "enthalpy_of_homolysis_kcal_per_mol": 71.7}
{"bond": "C-H", "radicals_formed": "F[C]1CCC(S)C1 + [H]", "enthalpy_of_homolysis_kcal_per_mol": 98.8}
{"bond": "C-H", "radicals_formed": "FC1[CH]CC(S)C1 + [H]", "enthalpy_of_homolysis_kcal_per_mol": 97.7}
{"bond": "C-H", "radicals_formed": "FC1C[CH]C(S)C1 + [H]", "enthalpy_of_homolysis_kcal_per_mol": 96.0}
{"bond": "C-H", "radicals_formed": "FC1CC[C](S)C1 + [H]", "enthalpy_of_homolysis_kcal_per_mol": 91.2}
{"bond": "S-H", "radicals_formed": "FC1CCC([S])C1 + [H]", "enthalpy_of_homolysis_kcal_per_mol": 87.7}
{"bond": "C-H", "radicals_formed": "FC1[CH]C(S)CC1 + [H]", "enthalpy_of_homolysis_kcal_per_mol": 97.1}

### N#CC1CCC(C#N)C1

{"bond": "C-C", "radicals_formed": "[C]#N + N#CC1C[CH]CC1", "enthalpy_of_homolysis_kcal_per_mol": 116.2}
{"bond": "C-H", "radicals_formed": "N#C[C]1CCC(C#N)C1 + [H]", "enthalpy_of_homolysis_kcal_per_mol": 88.6}
{"bond": "C-H", "radicals_formed": "N#CC1[CH]CC(C#N)C1 + [H]", "enthalpy_of_homolysis_kcal_per_mol": 98.2}
{"bond": "C-H", "radicals_formed": "N#CC1[CH]C(C#N)CC1 + [H]", "enthalpy_of_homolysis_kcal_per_mol": 99.4}

### NC(=O)C1CCC(O)C1

{"bond": "C-N", "radicals_formed": "[NH2] + O=[C]C1CCC(O)C1", "enthalpy_of_homolysis_kcal_per_mol": 101.4}
{"bond": "C-C", "radicals_formed": "N[C]=O + OC1C[CH]CC1", "enthalpy_of_homolysis_kcal_per_mol": 87.6}
{"bond": "C-O", "radicals_formed": "NC(=O)C1C[CH]CC1 + [OH]", "enthalpy_of_homolysis_kcal_per_mol": 97.2}
{"bond": "N-H", "radicals_formed": "[NH]C(=O)C1CCC(O)C1 + [H]", "enthalpy_of_homolysis_kcal_per_mol": 113.6}
{"bond": "C-H", "radicals_formed": "NC(=O)[C]1CCC(O)C1 + [H]", "enthalpy_of_homolysis_kcal_per_mol": 92.5}
{"bond": "C-H", "radicals_formed": "NC(=O)C1[CH]CC(O)C1 + [H]", "enthalpy_of_homolysis_kcal_per_mol": 97.1}
{"bond": "C-H", "radicals_formed": "NC(=O)C1C[CH]C(O)C1 + [H]", "enthalpy_of_homolysis_kcal_per_mol": 98.1}
{"bond": "C-H", "radicals_formed": "NC(=O)C1CC[C](O)C1 + [H]", "enthalpy_of_homolysis_kcal_per_mol": 97.8}
{"bond": "O-H", "radicals_formed": "NC(=O)C1CCC([O])C1 + [H]", "enthalpy_of_homolysis_kcal_per_mol": 107.1}
{"bond": "C-H", "radicals_formed": "NC(=O)C1[CH]C(O)CC1 + [H]", "enthalpy_of_homolysis_kcal_per_mol": 99.5}